Calculated tautomers (gas phase, 298.15 K, ±1.7 kJ/mol):

tautomer A	tautomer B	ΔH (A to B) (kJ/mol)	ΔG (A to B) (kJ/mol)	B at equilibrium (%)
O=C(C=CCCO)CCl	OCC=CCC(O)=CCl	35	37	<1
O=C(C=CCCO)CCl	OCC=CC=C(O)CCl	32	34	<1
O=C(C=CCCO)CCl	OCCC=CC(O)=CCl	23	25	<1
O=C(C=CCCO)CCl	O=C(CCl)CC=CCO	10	10	2
O=C(C=CCCO)CF	OCC=CCC(O)=CF	49	51	<1
O=C(C=CCCO)CF	OCC=CC=C(O)CF	29	30	<1
O=C(C=CCCO)CF	O=C(CF)CC=CCO	9	12	<1
O=C(C=CCCO)CF	OCCC=CC(O)=CF	34	36	<1
O=C(C=CCCl)Cc1ccc(C(F)(F)F)cc1	OC(C=CCCl)=Cc1ccc(C(F)(F)F)cc1	21	22	<1